Calculated positions (nm) and forces (kJ/mol/nm, ±9), one bond to hydrogen stretched or pressed. Atoms in the order of the SMILES, hydrogens last

molecule	bond	relaxed length (nm)	length (nm)	force on H, away from its neighbour (kJ/mol/nm)	energy above the relaxed shape (kJ/mol)
CC#CCC(=N)c1ccc(C)cc1	C11–H22	0.1089	0.1197	-2566	15.5
OC(O)/C=C/[C@@H]1CO1	O3–H11	0.0960	0.1247	-5633	111.7
CN(C)C#CCc1ccc([N+](=O)[O-])cc1	C9–H25	0.1079	0.1402	-4767	103.4
N#C[C@@H](CC(F)F)C(=O)O	C3–H11	0.1090	0.0959	6145	35.2

## CC#CCC(=N)c1ccc(C)cc1

atom	x (nm)	y (nm)	z (nm)	Fx (kJ/mol/nm)	Fy (kJ/mol/nm)	Fz (kJ/mol/nm)
C1	-0.4751	0.0202	-0.3251	-2	-26	-12
C2	-0.3734	0.0117	-0.2206	-6	0	-5
C3	-0.2909	0.0048	-0.1329	-2	6	-1
C4	-0.1877	-0.0028	-0.0303	8	-11	11
C5	-0.0463	0.0086	-0.0859	1	-4	-5
N6	-0.0193	0.0233	-0.2095	11	5	7
C7	0.0649	0.0018	0.0123	2	15	2
C8	0.0429	-0.0195	0.1483	15	-12	19
C9	0.1497	-0.0261	0.2374	-50	-8	-15
C10	0.2807	-0.0115	0.1934	-38	18	111
C11	0.3963	-0.0218	0.2887	-688	446	2144
C12	0.3023	0.0110	0.0571	41	6	8
C13	0.1967	0.0174	-0.0320	-20	-12	-11
H14	-0.5449	-0.0630	-0.3178	14	14	6
H15	-0.5313	0.1130	-0.3164	-7	9	-3
H16	-0.4292	0.0174	-0.4237	-2	4	9
H17	-0.2028	0.0764	0.0434	-1	-2	2
H18	-0.1965	-0.0972	0.0239	0	3	-5
H19	-0.1057	0.0262	-0.2636	-14	1	-8
H20	-0.0574	-0.0311	0.1869	5	-1	-2
H21	0.1302	-0.0428	0.3426	11	11	-12
H22	0.3616	0.0001	0.4012	761	-475	-2404
H23	0.4396	-0.1218	0.2861	-19	-1	90
H24	0.4750	0.0489	0.2628	-24	20	81
H25	0.4035	0.0238	0.0209	-1	-2	-2
H26	0.2136	0.0347	-0.1373	4	-2	-2

## OC(O)/C=C/[C@@H]1CO1

atom	x (nm)	y (nm)	z (nm)	Fx (kJ/mol/nm)	Fy (kJ/mol/nm)	Fz (kJ/mol/nm)
O1	-0.2504	0.1495	0.0555	-7	-66	58
C2	-0.1726	0.0876	-0.0443	-396	204	-136
O3	-0.1170	0.1822	-0.1319	-3825	3066	-1977
C4	-0.0627	0.0057	0.0155	105	59	-40
C5	0.0664	0.0214	-0.0131	2	8	-4
C6	0.1728	-0.0604	0.0489	33	11	17
C7	0.1874	-0.2032	0.0181	-19	-15	-22
O8	0.1316	-0.1598	0.1422	-4	-2	5
H9	-0.1898	0.1959	0.1140	3	17	-4
H10	-0.2435	0.0235	-0.0972	8	-26	26
H11	-0.2115	0.2514	-0.1748	4126	-3240	2064
H12	-0.0935	-0.0687	0.0877	-23	-10	12
H13	0.0975	0.0965	-0.0846	4	-10	1
H14	0.2625	-0.0069	0.0786	-20	-4	-9
H15	0.1164	-0.2481	-0.0502	10	6	10
H16	0.2845	-0.2503	0.0256	4	3	-1

## CN(C)C#CCc1ccc([N+](=O)[O-])cc1

atom	x (nm)	y (nm)	z (nm)	Fx (kJ/mol/nm)	Fy (kJ/mol/nm)	Fz (kJ/mol/nm)
C1	-0.1668	-0.3827	-0.0744	-14	0	6
N2	-0.1318	-0.2664	-0.1550	-3	30	-13
C3	-0.1941	-0.2661	-0.2868	-12	-26	-12
C4	-0.1392	-0.1485	-0.0894	7	8	12
C5	-0.1436	-0.0429	-0.0307	1	-30	-10
C6	-0.1410	0.0847	0.0399	-9	26	1
C7	-0.0028	0.1372	0.0734	63	-13	-15
C8	0.0079	0.2596	0.1399	-26	267	140
C9	0.1317	0.3124	0.1729	218	3610	1948
C10	0.2452	0.2404	0.1384	71	291	158
N11	0.3770	0.2949	0.1728	4	130	73
O12	0.3803	0.4026	0.2308	128	-58	-28
O13	0.4754	0.2297	0.1415	9	-27	-15
C14	0.2381	0.1188	0.0725	-77	20	5
C15	0.1130	0.0678	0.0401	-1	-38	-13
H16	-0.1118	-0.3791	0.0191	-2	-6	7
H17	-0.2741	-0.3866	-0.0526	8	1	0
H18	-0.1386	-0.4726	-0.1288	3	-8	1
H19	-0.1654	-0.3571	-0.3392	1	14	4
H20	-0.3034	-0.2619	-0.2804	10	3	7
H21	-0.1587	-0.1803	-0.3430	7	6	-1
H22	-0.1981	0.0759	0.1327	-3	6	-2
H23	-0.1930	0.1598	-0.0201	4	-11	12
H24	-0.0818	0.3144	0.1660	-2	-20	-8
H25	0.1448	0.4351	0.2394	-397	-4179	-2260
H26	0.3290	0.0664	0.0476	14	3	2
H27	0.1047	-0.0269	-0.0114	2	4	-2

## N#C[C@@H](CC(F)F)C(=O)O

atom	x (nm)	y (nm)	z (nm)	Fx (kJ/mol/nm)	Fy (kJ/mol/nm)	Fz (kJ/mol/nm)
N1	-0.1504	0.2480	0.0159	-17	43	2
C2	-0.1137	0.1407	-0.0061	0	-11	78
C3	-0.0580	0.0082	-0.0341	-1030	456	5745
C4	0.0746	-0.0122	0.0408	10	43	143
C5	0.1787	0.0882	-0.0018	-18	11	-11
F6	0.2941	0.0632	0.0643	11	-8	8
F7	0.2038	0.0737	-0.1347	-12	-2	-13
C8	-0.1558	-0.1006	0.0067	-27	4	116
O9	-0.2458	-0.0880	0.0845	-21	-14	5
O10	-0.1241	-0.2159	-0.0546	20	7	-12
H11	-0.0419	0.0009	-0.1284	1056	-495	-6033
H12	0.0588	-0.0026	0.1481	19	-12	-19
H13	0.1131	-0.1117	0.0191	9	-24	-9
H14	0.1506	0.1920	0.0157	3	-11	10
H15	-0.1861	-0.2827	-0.0226	0	11	-9